**Calculated tautomeric equilibria (gas phase, 298.15 K, machine-learned potential, ±0.7 kcal/mol)**

| tautomer A | tautomer B | ΔH (A to B) (kcal/mol) | ΔG (A to B) (kcal/mol) |
| --- | --- | --- | --- |
| CS(=O)C1=C(O)OCC1c1ccccc1 | CS(=O)C1C(=O)OCC1c1ccccc1 | -14.9 | -15.2 |